Bond lengths and angles of CC(=O)Nc1nnc(O)o1, computed (isolated molecules, atoms numbered as in the SMILES, hydrogens last)

bond,length (Å)
C1-C2,1.496
C2=O3,1.209
C2-N4,1.396
N4-C5,1.367
C5:N6,1.286
N6:N7,1.418
N7:C8,1.279
C8-O9,1.322
C8:O10,1.351
O10:C5,1.364

angle,value (degrees)
C1-C2-O3,124.5
C1-C2-N4,117.5
O3-C2-N4,118.0
C2-N4-C5,129.0
N4-C5-N6,131.5
N4-C5-O10,114.4
N6-C5-O10,114.0
C5-N6-N7,105.2
N6-N7-C8,105.1
N7-C8-O9,130.1
N7-C8-O10,114.9
O9-C8-O10,115.0
C8-O10-C5,100.7